Relaxed molecules, calculated positions (Å). Atoms in the order of the SMILES, hydrogens last

**C[C@@H](CF)N=O**

atom	x (Å)	y (Å)	z (Å)
C1	-0.236	-1.014	-0.859
C2	0.010	-0.152	0.371
C3	0.723	1.122	-0.002
F4	1.006	1.854	1.137
N5	-1.331	0.228	0.899
O6	-1.597	-0.292	1.953
H7	0.712	-1.298	-1.311
H8	-0.774	-1.919	-0.587
H9	-0.826	-0.470	-1.596
H10	0.552	-0.692	1.148
H11	0.096	1.734	-0.651
H12	1.664	0.899	-0.504

**O=C(O)CC[C@@H](Cl)C1CCC1**

atom	x (Å)	y (Å)	z (Å)
O1	0.983	0.439	2.640
C2	0.467	-0.606	2.947
O3	0.822	-1.289	4.052
C4	-0.630	-1.304	2.195
C5	-0.994	-0.607	0.897
C6	0.080	-0.674	-0.173
Cl7	0.373	-2.394	-0.643
C8	-0.288	0.109	-1.406
C9	-0.339	1.650	-1.270
C10	0.274	1.742	-2.684
C11	0.765	0.286	-2.518
H12	1.520	-0.776	4.478
H13	-1.490	-1.357	2.864
H14	-0.318	-2.334	2.020
H15	-1.184	0.449	1.095
H16	-1.911	-1.042	0.497
H17	1.032	-0.321	0.219
H18	-1.224	-0.275	-1.819
H19	0.364	1.991	-0.509
H20	-1.307	2.115	-1.096
H21	1.020	2.512	-2.864
H22	-0.501	1.813	-3.446
H23	1.770	0.253	-2.098
H24	0.714	-0.380	-3.375